Conformers of CN(CC(N)=O)C(=O)CCO, computed (isolated molecules, atoms numbered as in the SMILES, hydrogens last, ±0.004 eV):

conformer: shape | ΔE (eV)
1: C1-N2-C3-C4 -86°; N2-C3-C4-N5 -77°; C3-C4-N5-H17 7°; C1-N2-C7-O8 172°; N2-C7-C9-C10 -175°; hydrogen bond N5-H···O8 2.09 Å; hydrogen bond O11-H···O8 2.11 Å | 0.000
2: C1-N2-C3-C4 -85°; N2-C3-C4-N5 -78°; C3-C4-N5-H17 172°; C1-N2-C7-O8 171°; N2-C7-C9-C10 -170°; hydrogen bond N5-H···O8 2.09 Å; hydrogen bond O11-H···O8 2.07 Å | 0.005
3: C1-N2-C3-C4 -87°; N2-C3-C4-N5 -10°; C3-C4-N5-H17 179°; C1-N2-C7-O8 2°; N2-C7-C9-C10 -173°; hydrogen bond O11-H···O8 2.07 Å | 0.101